Geometry of O=C1NC[C@@H]1OC(F)(F)F, C4H4F3NO2, computed (gas phase, Å, at the energy minimum)

14
O=C1NC[C@@H]1OC(F)(F)F
O 0.4096 2.7092 0.6712
C -0.1983 1.6895 0.5193
N -1.3955 1.2178 0.9801
C -1.2783 -0.1201 0.3954
C 0.0218 0.3807 -0.2745
O 1.2198 -0.2738 0.0974
C 1.5425 -1.3289 -0.6681
F 0.5642 -2.2445 -0.7021
F 2.6241 -1.8884 -0.1697
F 1.7844 -0.9849 -1.9347
H -2.0712 1.6298 1.6003
H -1.1015 -0.9099 1.1215
H -2.0839 -0.3880 -0.2836
H -0.0376 0.5115 -1.3526

Rotational constants (GHz): 2.775, 0.831, 0.734